Computed enthalpies of isomers (gas phase, 298.15 K):

C4H6F4O2S (±0.2 kcal/mol)

isomer: enthalpy above the lowest of these (kcal/mol)
C[S@](=O)C[C@H](F)OC(F)(F)F: 0.0
C[S@](=O)C[C@@H](F)OC(F)(F)F: 0.1

C10H16N2O (±0.6 kcal/mol)

NC[C@](N)(O)CCc1ccccc1: 0.0
CC(C)(C)[C@H]1CCNc2ocnc21: 13.2
CN(C)c1cccc(NCCO)c1: 23.1
COCC[C@H](CN)c1ccncc1: 24.0
C=C[C@H]1NC[C@]2(NC(C)=O)CC[C@H]12: 28.5
C=C(OC)c1c[nH]nc1C(C)(C)C: 33.6
CC(C)(C)Nc1ccccc1NO: 40.2
O=C(N[C@H]1C[C@H]2C[C@H]21)[C@H]1CCCN1: 41.2

C6H11NO2 (±0.4 kcal/mol)

CCC(=O)C(=O)CCN: 0.0
CC(=O)CC/N=C/CO: 8.0
CC(=O)C(=O)CN(C)C: 13.5
OCC/C=N/C[C@H]1CO1: 37.8

C9H16O3 (±0.2 kcal/mol)

C=C(CCO)CO/C=C\CCO: 0.0
C=C(CCO)CO/C=C/CCO: 2.3

C8H12O2 (±0.2 kcal/mol)

C=CC[C@H](C=O)C[C@@H]1CO1: 0.0
C=CC[C@H](C=O)C[C@H]1CO1: 0.5

C10H12N2O (±0.2 kcal/mol)

C=CC/C(=N\O)c1ccc(N)cc1: 0.0
C=CC/C(=N/O)c1ccc(N)cc1: 2.3

C9H12OSi (±0.2 kcal/mol)

[SiH3]C/C=C\Oc1ccccc1: 0.0
[SiH3]C/C=C/Oc1ccccc1: 1.3

C12H15NO2 (±0.7 kcal/mol)

CC(=O)NCC(=O)CCc1ccccc1: 0.0
CC(=O)CCC(=O)Cc1ccc(N)cc1: 6.8
CN(C)/C(O)=C/C(=O)Cc1ccccc1: 11.9
CCCC(=O)C(=O)Cc1ccc(N)cc1: 12.9
CC(C)/C(O)=C/C(=O)Cc1ccncc1: 13.2